Calculated conformers of OCCc1cccc(CBr)c1 (isolated molecules, atoms numbered as in the SMILES, hydrogens last, ±0.4 kJ/mol)

conformer: shape | energy above the lowest (kJ/mol)
1: H12-O1-C2-C3 62°; O1-C2-C3-C4 -63°; C2-C3-C4-C5 -84°; C7-C8-C9-Br10 91° | 0.0
2: H12-O1-C2-C3 59°; O1-C2-C3-C4 -62°; C2-C3-C4-C5 95°; C7-C8-C9-Br10 93° | 1.0
3: H12-O1-C2-C3 -179°; O1-C2-C3-C4 -179°; C2-C3-C4-C5 90°; C7-C8-C9-Br10 -90° | 4.9
4: H12-O1-C2-C3 180°; O1-C2-C3-C4 180°; C2-C3-C4-C5 88°; C7-C8-C9-Br10 90° | 5.6
5: H12-O1-C2-C3 66°; O1-C2-C3-C4 178°; C2-C3-C4-C5 -86°; C7-C8-C9-Br10 91° | 5.8